# Calculated conformers (isolated molecules, atoms numbered as in the SMILES, hydrogens last, ±0.4 kJ/mol)

## O=C(O)C(CCO)C(=O)O

conformer: shape | ΔE (kJ/mol)
- 1: O1-C2-O3-H11 -179°; O1-C2-C4-C5 -128°; C2-C4-C5-C6 -101°; C4-C5-C6-O7 61°; C5-C6-O7-H17 -169°; hydrogen bond O3-H···O7 1.71 Å; hydrogen bond O10-H···O1 1.66 Å | 0.0
- 2: O1-C2-O3-H11 -166°; O1-C2-C4-C5 -173°; C2-C4-C5-C6 -68°; C4-C5-C6-O7 80°; C5-C6-O7-H17 -165°; hydrogen bond O3-H···O7 1.65 Å; hydrogen bond O10-H···O1 1.77 Å | 2.7
- 3: O1-C2-O3-H11 1°; O1-C2-C4-C5 -93°; C2-C4-C5-C6 -171°; C4-C5-C6-O7 -79°; C5-C6-O7-H17 76°; hydrogen bond O7-H···O9 2.01 Å; hydrogen bond O10-H···O1 1.77 Å | 2.9
- 4: O1-C2-O3-H11 3°; O1-C2-C4-C5 -1°; C2-C4-C5-C6 -69°; C4-C5-C6-O7 -75°; C5-C6-O7-H17 89°; hydrogen bond O7-H···O9 2.16 Å | 6.0
- 5: O1-C2-O3-H11 4°; O1-C2-C4-C5 17°; C2-C4-C5-C6 70°; C4-C5-C6-O7 58°; C5-C6-O7-H17 71° | 6.3

## COC(=O)c1cc(Br)cc(C=O)n1

- 1: C1-O2-C3-O4 0°; O2-C3-C5-C6 180°; C9-C10-C11-O12 0° | 0.0
- 2: C1-O2-C3-O4 0°; O2-C3-C5-C6 0°; C9-C10-C11-O12 0° | 4.9
- 3: C1-O2-C3-O4 0°; O2-C3-C5-C6 180°; C9-C10-C11-O12 -180° | 18.8
- 4: C1-O2-C3-O4 0°; O2-C3-C5-C6 0°; C9-C10-C11-O12 180° | 26.1

## C[Si](C)(C)c1ncsc1COc1ccc2[nH]cnc2c1CCO

- 1: C1-Si2-C5-N6 -179°; S8-C9-C10-O11 86°; C9-C10-O11-C12 172°; C10-O11-C12-C13 7°; C19-C20-C21-C22 -95° | 0.0
- 2: C1-Si2-C5-N6 -175°; S8-C9-C10-O11 -42°; C9-C10-O11-C12 -72°; C10-O11-C12-C13 -3°; C19-C20-C21-C22 -17°; hydrogen bond O23-H···N18 1.90 Å | 2.7
- 3: C1-Si2-C5-N6 -105°; S8-C9-C10-O11 29°; C9-C10-O11-C12 74°; C10-O11-C12-C13 -3°; C19-C20-C21-C22 -64°; hydrogen bond O23-H···N18 1.92 Å | 3.2
- 4: C1-Si2-C5-N6 10°; S8-C9-C10-O11 -86°; C9-C10-O11-C12 -167°; C10-O11-C12-C13 -13°; C19-C20-C21-C22 -63°; hydrogen bond O23-H···N18 1.92 Å | 3.7
- 5: C1-Si2-C5-N6 -170°; S8-C9-C10-O11 -103°; C9-C10-O11-C12 -177°; C10-O11-C12-C13 -6°; C19-C20-C21-C22 -97° | 5.4

## CC(=O)[C@H]1CC[C@@H]1OC(F)(F)F

- 1: C1-C2-C4-C5 122°; C6-C7-O8-C9 174°; C7-O8-C9-F10 178° | 0.0
- 2: C1-C2-C4-C5 180°; C6-C7-O8-C9 91°; C7-O8-C9-F10 65° | 2.0
- 3: C1-C2-C4-C5 93°; C6-C7-O8-C9 84°; C7-O8-C9-F10 -178° | 2.8
- 4: C1-C2-C4-C5 132°; C6-C7-O8-C9 81°; C7-O8-C9-F10 -180° | 3.5
- 5: C1-C2-C4-C5 -78°; C6-C7-O8-C9 176°; C7-O8-C9-F10 180° | 8.1

## C[C@H](O)CCl

- 1: C1-C2-O3-H10 -177°; C1-C2-C4-Cl5 -180° | 0.0
- 2: C1-C2-O3-H10 -67°; C1-C2-C4-Cl5 64° | 3.1
- 3: C1-C2-O3-H10 169°; C1-C2-C4-Cl5 -68° | 7.8
- 4: C1-C2-O3-H10 51°; C1-C2-C4-Cl5 -66° | 8.2
- 5: C1-C2-O3-H10 70°; C1-C2-C4-Cl5 -170° | 12.3

## FC[C@H]1C=C(C2CCC2)C1

- 1: F1-C2-C3-C4 -171°; C4-C5-C6-C7 -134° | 0.0
- 2: F1-C2-C3-C4 -171°; C4-C5-C6-C7 110° | 0.5
- 3: F1-C2-C3-C4 -170°; C4-C5-C6-C7 -3° | 0.5
- 4: F1-C2-C3-C4 -51°; C4-C5-C6-C7 -135° | 3.2
- 5: F1-C2-C3-C4 71°; C4-C5-C6-C7 131° | 3.8